**Dissociation curves, computed (isolated molecules, molecules kept rigid in the shapes that they have in contact, zero with the same shapes far apart, machine-learned potential, ±0.4 kJ/mol)**

C=CNC(C)=O and C#N (hydrogen cyanide), O···H:

| distance (Å) | energy (kJ/mol) |
| --- | --- |
| 1.57 | -13 |
| 1.77 | -28 |
| 1.97 | -31 |
| 2.17 | -29 |
| 2.37 | -26 |
| 2.67 | -20 |
| 2.97 | -16 |
| 3.47 | -10 |
| 3.97 | -7 |
| 4.97 | -4 |
| 5.97 | -2 |
| 7.97 | -1 |

C[C@@H](N)C#N and Fc1ccccc1 (fluorobenzene), C···C:

| distance (Å) | energy (kJ/mol) |
| --- | --- |
| 2.99 | -11 |
| 3.19 | -20 |
| 3.39 | -22 |
| 3.59 | -20 |
| 3.79 | -18 |
| 4.09 | -14 |
| 4.39 | -11 |
| 4.89 | -7 |
| 5.39 | -5 |
| 6.39 | -2 |
| 7.39 | -1 |
| 9.39 | 0 |

CCO (ethanol) and CS (methanethiol), H···S:

| distance (Å) | energy (kJ/mol) |
| --- | --- |
| 2.09 | -8 |
| 2.29 | -18 |
| 2.49 | -20 |
| 2.69 | -19 |
| 2.89 | -16 |
| 3.19 | -12 |
| 3.49 | -9 |
| 3.99 | -5 |
| 4.49 | -3 |
| 5.49 | -1 |
| 6.49 | -1 |
| 8.49 | 0 |

C1CO1 (ethylene oxide) and CS(C)=O (dimethyl sulfoxide), O···S:

| distance (Å) | energy (kJ/mol) |
| --- | --- |
| 3.31 | -17 |
| 3.51 | -27 |
| 3.71 | -30 |
| 3.91 | -28 |
| 4.11 | -25 |
| 4.41 | -20 |
| 4.71 | -15 |
| 5.21 | -10 |
| 5.71 | -7 |
| 6.71 | -3 |
| 7.71 | -2 |
| 9.71 | -1 |

C=C/C=N/O and COC (dimethyl ether), H···O:

| distance (Å) | energy (kJ/mol) |
| --- | --- |
| 1.38 | -6 |
| 1.58 | -31 |
| 1.78 | -37 |
| 1.98 | -34 |
| 2.18 | -29 |
| 2.48 | -21 |
| 2.78 | -15 |
| 3.28 | -8 |
| 3.78 | -5 |
| 4.78 | -2 |
| 5.78 | -1 |
| 7.78 | 0 |

[C-]#[N+]CCC=C and CO (methanol), C···H:

| distance (Å) | energy (kJ/mol) |
| --- | --- |
| 1.75 | -10 |
| 1.95 | -20 |
| 2.15 | -22 |
| 2.35 | -21 |
| 2.55 | -19 |
| 2.85 | -15 |
| 3.15 | -11 |
| 3.65 | -7 |
| 4.15 | -5 |
| 5.15 | -3 |
| 6.15 | -1 |
| 8.15 | -1 |